**Isomers, computed (gas phase, 298.15 K)**

**C10H20N2 (±0.02 eV)**

isomer: enthalpy above the lowest of these (eV)
C1CC[C@@H]2CNCC[C@H]2CNC1: 0.796
C1CC[C@@H]2CCNCC[C@H]2NC1: 0.798
C1CC[C@@H]2CCNC[C@H]2CNC1: 0.749
CC[C@@H]1C[C@@H]2CNC[C@H]2[C@H](N)C1: 0.250
C[C@@H]1CCC[C@H]2[C@@H]1CC[C@@H]2NN: 0.869
NC[C@@H]1CCC[C@@H]2CCCN[C@H]21: 0.000
C1CCC[C@@H]2NCNC[C@H]2CC1: 0.722

**C14H23F3N2O3S (±0.014 eV)**

FC(F)(F)OCS[C@@]1(C[C@H]2CCO[C@@H]3NCCC[C@H]23)CCNO1: 0.111
FC(F)(F)OCS[C@@]1(C[C@@H]2CCO[C@H]3NCCC[C@@H]23)CCNO1: 0.008
FC(F)(F)OCS[C@@]1(C[C@@H]2CCO[C@@H]3NCCC[C@@H]23)CCNO1: 0.000
FC(F)(F)OCS[C@@]1(C[C@@H]2CCO[C@@H]3NCCC[C@H]23)CCNO1: 0.271

**C13H18FNO2S2 (±0.013 eV)**

Oc1scc(OC[C@@H]2CCS[C@H]3CCNC[C@@H]23)c1F: 0.016
Oc1scc(OC[C@@H]2CCS[C@@H]3CCNC[C@@H]23)c1F: 0.000
Oc1scc(OC[C@@H]2CCS[C@@H]3CCNC[C@H]23)c1F: 0.116
Oc1scc(OC[C@@H]2CCS[C@H]3CCNC[C@H]23)c1F: 0.066

**C7H11FOS (±0.009 eV)**

C[C@@]12OC[C@H]1SCC[C@@H]2F: 0.504
C[C@@]12OC[C@@H]1SCC[C@@H]2F: 0.026
C[C@@]12OC[C@H]1SCC[C@H]2F: 0.456
C[C@@]12OC[C@@H]1SCC[C@H]2F: 0.000

**C9H7BN2O2 (±0.03 eV)**

C#Cc1nccc2[nH]cc(B(O)O)c12: 0.000
C#Cc1ccc(B(O)O)c2[nH]ncc12: 0.425
C#Cc1cc(C#N)cc(N)c1B(O)O: 0.105

**C6H9NO3 (±0.02 eV)**

O=[N+]([O-])[C@@H]1CCC=C1CO: 3.204
CN(C)[C@@H]1CC(=O)OC1=O: 0.000
CO[C@@H]1CCC=C1[N+](=O)[O-]: 3.763

**C9H15P (±0.009 eV)**

C=C/C=C/[C@@H]1C[C@H]1P(C)C: 0.027
C=C/C=C\[C@@H]1C[C@@H]1P(C)C: 0.058
C=C/C=C/[C@@H]1C[C@@H]1P(C)C: 0.000
C=C/C=C\[C@@H]1C[C@H]1P(C)C: 0.014

**C19H22N2O (±0.014 eV)**

O=C(C[C@@H]1CC[C@@H]2CCN[C@H]2C1)c1ccc2ncccc2c1: 0.251
O=C(C[C@@H]1CC[C@H]2CCN[C@@H]2C1)c1ccc2ncccc2c1: 0.000
O=C(C[C@@H]1CC[C@@H]2CCN[C@@H]2C1)c1ccc2ncccc2c1: 0.005
O=C(C[C@@H]1CC[C@H]2CCN[C@H]2C1)c1ccc2ncccc2c1: 0.002